Enthalpies of isomers (computed, gas phase, 298.15 K)

C8H12FNO (±0.9 kJ/mol)

isomer	ΔH relative to the lowest isomer listed (kJ/mol)
CCO[C@@H]1CC[C@](F)(C#N)C1	0
CCO[C@@H]1CC[C@@](F)(C#N)C1	5

C7H13O2P (±0.8 kJ/mol)

isomer	ΔH relative to the lowest isomer listed (kJ/mol)
C=C(CO/C=C\O)P(C)C	0
C=C(CO/C=C/O)P(C)C	21

C12H17NO4 (±3 kJ/mol)

isomer	ΔH relative to the lowest isomer listed (kJ/mol)
COc1ccc(C[C@@H](O)[C@@H](O)NC(C)=O)cc1	0
COc1ccc(C[C@@](O)(NC(C)=O)OC)cc1	14

C12H9Cl2F4N5O (±1.4 kJ/mol)

isomer	ΔH relative to the lowest isomer listed (kJ/mol)
N#C[C@@H]1C[C@@H](C(=O)Nc2cnnnc2)[C@@H](F)[C@](Cl)(C(F)(F)F)[C@@H]1Cl	0
N#C[C@@H]1C[C@@H](C(=O)Nc2cnnnc2)[C@H](F)[C@@](Cl)(C(F)(F)F)[C@H]1Cl	7
N#C[C@@H]1C[C@@H](C(=O)Nc2cnnnc2)[C@H](F)[C@](Cl)(C(F)(F)F)[C@H]1Cl	9
N#C[C@@H]1C[C@@H](C(=O)Nc2cnnnc2)[C@H](F)[C@@](Cl)(C(F)(F)F)[C@@H]1Cl	11

C13H21N5 (±1.2 kJ/mol)

isomer	ΔH relative to the lowest isomer listed (kJ/mol)
C(=C/[C@@H]1CC[C@@H]2CCC[C@@H]2N1)/CCc1nn[nH]n1	0
C(=C/[C@@H]1CC[C@H]2CCC[C@@H]2N1)/CCc1nn[nH]n1	2
C(=C/[C@@H]1CC[C@H]2CCC[C@H]2N1)/CCc1nn[nH]n1	14
C(=C/[C@@H]1CC[C@@H]2CCC[C@H]2N1)/CCc1nn[nH]n1	15

C13H13ClO3 (±1.1 kJ/mol)

isomer	ΔH relative to the lowest isomer listed (kJ/mol)
C=C[C@@H](OC(=O)C[C@@H]1CO1)c1ccc(Cl)cc1	0
C=C[C@@H](OC(=O)C[C@H]1CO1)c1ccc(Cl)cc1	1

C10H18F3N (±1 kJ/mol)

isomer	ΔH relative to the lowest isomer listed (kJ/mol)
CC[C@@H]1CC[C@@H](C(F)(F)F)[C@H](CN)C1	0
CC[C@@H]1CC[C@@H](C(F)(F)F)[C@@H](CN)C1	5
CC[C@@H]1CC[C@H](C(F)(F)F)[C@H](CN)C1	6
CC[C@@H]1CC[C@H](C(F)(F)F)[C@@H](CN)C1	8

C4H7BFNO4S (±0.9 kJ/mol)

isomer	ΔH relative to the lowest isomer listed (kJ/mol)
COB(O)[C@@]1([N+](=O)[O-])C[C@@]1(F)S	0
COB(O)[C@@]1([N+](=O)[O-])C[C@]1(F)S	2